## Calculated effects of one substituent (isolated molecules, 298.15 K, ±1.9 kJ/mol)

### Bond dissociation enthalpy

substituent	molecule	product	bond dissociation enthalpy (kJ/mol)
methoxy	methoxycyclohexane, COC1CCCCC1	COC1C[CH]CCC1 + [H]	414
methyl	methylcyclohexane, CC1CCCCC1	CC1C[CH]CCC1 + [H]	414
ethynyl	ethynylcyclohexane, C#CC1CCCCC1	C#CC1C[CH]CCC1 + [H]	414
methylsulfonyl	methylsulfonylcyclohexane, CS(=O)(=O)C1CCCCC1	CS(=O)(=O)C1C[CH]CCC1 + [H]	415
cyano	cyanocyclohexane, N#CC1CCCCC1	N#CC1C[CH]CCC1 + [H]	415

substituent	molecule	product	bond dissociation enthalpy (kJ/mol)
chloromethyl	CS(=O)(=O)c1cccc(CCCl)c1	CS(=O)(=O)c1c[c]ccc1 + [CH2]CCl	432
ethyl	CCCc1cccc(S(C)(=O)=O)c1	[CH2]CC + CS(=O)(=O)c1c[c]ccc1	434
trimethylsilyl	C[Si](C)(C)Cc1cccc(S(C)(=O)=O)c1	[CH2][Si](C)(C)C + CS(=O)(=O)c1c[c]ccc1	435
H	Cc1cccc(S(C)(=O)=O)c1	[CH3] + CS(=O)(=O)c1c[c]ccc1	435
allyl	C=CCCc1cccc(S(C)(=O)=O)c1	[CH2]CC=C + CS(=O)(=O)c1c[c]ccc1	437

### Deprotonation enthalpy

substituent	molecule	product	deprotonation enthalpy (kJ/mol)
methylsulfinyl	CC(=O)C(=O)CS(C)=O	[CH2-]C(=O)C(=O)CS(C)=O	1439
carboxymethyl	CC(=O)C(=O)CCC(=O)O	[CH2-]C(=O)C(=O)CCC(=O)O	1442
hydroxy	CC(=O)C(=O)CO	[CH2-]C(=O)C(=O)CO	1447
fluoro	CC(=O)C(=O)CF	[CH2-]C(=O)C(=O)CF	1457
ethyl	CCCC(=O)C(C)=O	[CH2-]C(=O)C(=O)CCC	1489